Calculated geometry and vibrations (isolated molecules, Å, at the energy minimum)

NS(=O)(=O)[C@@]1(NC(=O)Cn2nnc(NO)n2)CCO[C@H](B(O)O)C1, C8H16BN7O7S

40
NS(=O)(=O)[C@@]1(NC(=O)Cn2nnc(NO)n2)CCO[C@H](B(O)O)C1 C8H16BN7O7S
C -3.16 -0.08 -0.47
H -2.30 -2.30 1.14
B -3.20 -1.47 2.98
H 0.98 3.54 -0.29
H -0.60 -0.82 2.22
C 0.95 2.88 -1.15
C -1.82 -0.62 -0.94
O -2.41 -1.96 3.97
C -1.34 -0.43 1.52
N 1.69 -1.07 0.99
H 0.85 3.45 -2.07
N 3.75 0.91 -0.49
C -0.23 1.90 -1.06
N 4.51 0.13 -2.64
S 0.59 -1.51 -0.15
H 1.81 -1.78 1.69
H -3.92 -0.24 -1.24
C 3.70 0.92 -1.84
O 0.07 -2.79 0.21
O 5.88 0.34 -2.33
H -3.09 0.99 -0.29
O 1.16 -1.25 -1.43
H -1.56 -0.22 -1.91
H -1.60 0.58 1.85
O -4.48 -1.11 3.21
O -3.61 -0.74 0.71
H -4.86 -0.78 2.39
H -2.88 -2.02 4.81
O -1.16 2.01 -1.83
H 6.16 -0.51 -1.98
N 2.21 2.17 -1.20
N 2.75 1.71 -2.32
N 2.79 1.72 -0.11
H -1.89 -1.70 -1.02
H 2.56 -0.74 0.59
C -0.74 -0.29 0.10
C -2.58 -1.31 1.53
H 4.40 0.39 -3.61
N -0.10 1.00 -0.05
H 0.72 1.11 0.53

Vibrational wavenumbers, cm⁻¹: 18, 28, 41, 43, 50, 58, 66, 78, 95, 118, 126, 161, 172, 175, 203, 218, 242, 268, 293, 300, 315, 336, 345, 355, 366, 386, 419, 430, 442, 447, 478, 492, 511, 522, 542, 562, 583, 598, 631, 650, 677, 684, 693, 695, 724, 754, 797, 802, 832, 843, 874, 894, 896, 927, 965, 977, 999, 1012, 1031, 1032, 1052, 1072, 1086, 1092, 1110, 1113, 1125, 1144, 1175, 1184, 1200, 1240, 1241, 1273, 1277, 1295, 1304, 1336, 1345, 1351, 1381, 1388, 1392, 1402, 1411, 1413, 1432, 1434, 1461, 1466, 1480, 1485, 1517, 1532, 1576, 1580, 1599, 1773, 3010, 3038, 3051, 3077, 3102, 3107, 3111, 3173, 3189, 3492, 3526, 3548, 3632, 3785, 3825, 3856
Zero-point energy: 798.7 kJ/mol
Entropy at 298.15 K (vibrations below 60 cm^-1 counted as 60): 676.3 J/(mol K)
Rotational constants (GHz): 0.472, 0.130, 0.117

COC[C@@]12CNCC[C@@H]1SC2, C8H15NOS

26
COC[C@@]12CNCC[C@@H]1SC2 C8H15NOS
C -2.35 -1.39 1.68
H 2.96 -0.30 0.77
H -2.48 -0.77 2.57
H -2.01 -2.38 2.00
H 0.96 -1.94 -0.50
H -0.67 0.72 -3.24
C 0.96 -0.90 -0.84
C 0.01 0.64 -2.40
N -0.01 -0.74 -1.90
S 2.20 1.93 -0.03
H -3.29 -1.48 1.16
H -1.43 1.52 -1.08
H -0.28 0.08 2.26
H 1.02 0.84 -2.76
H -0.93 -0.95 -1.53
H 0.24 -1.55 1.77
C -0.37 1.65 -1.32
O -1.43 -0.80 0.79
H 2.11 0.63 2.04
C -0.17 -0.59 1.40
C 0.41 1.46 -0.04
C 2.15 0.39 0.98
H -0.07 1.98 0.78
H 1.95 -0.71 -1.27
H -0.25 2.67 -1.69
C 0.78 0.01 0.39

Vibrational wavenumbers, cm⁻¹: 66, 98, 109, 145, 178, 222, 256, 311, 326, 345, 371, 400, 474, 491, 592, 615, 712, 741, 759, 838, 865, 883, 934, 974, 980, 990, 1011, 1056, 1074, 1088, 1130, 1141, 1166, 1169, 1184, 1202, 1222, 1229, 1239, 1263, 1280, 1322, 1349, 1365, 1382, 1393, 1399, 1426, 1473, 1479, 1483, 1490, 1498, 1500, 1509, 1512, 1524, 2957, 2995, 2998, 3020, 3031, 3042, 3048, 3055, 3056, 3068, 3080, 3095, 3118, 3141, 3516
Zero-point energy: 600.8 kJ/mol
Entropy at 298.15 K (vibrations below 60 cm^-1 counted as 60): 429.0 J/(mol K)
Rotational constants (GHz): 1.378, 0.802, 0.650

COC[C@@]12CNCC[C@H]1SC2, C8H15NOS

26
COC[C@@]12CNCC[C@H]1SC2 C8H15NOS
C 1.14 1.23 0.18
H -3.92 -1.18 -1.06
H -0.96 0.81 -1.52
H -0.74 -1.26 1.60
C 2.35 -0.82 0.26
H -0.65 2.07 1.98
C 0.14 -0.66 1.39
N 1.10 -1.48 0.64
H 1.30 -2.33 1.15
H 1.62 1.42 1.15
C -0.86 1.82 0.94
H 2.92 -0.48 1.14
H -1.92 1.92 0.72
H 2.96 -1.55 -0.27
H -2.44 -1.78 -1.86
H 1.67 0.11 -1.59
S 0.26 2.81 -0.18
H -3.06 -0.16 -2.24
O -2.21 -0.37 -0.36
H -0.38 -0.84 -1.19
C -0.18 0.52 0.47
C -0.90 0.02 -0.77
H 3.04 0.92 -0.82
C -2.94 -0.90 -1.44
H 0.55 -0.27 2.33
C 2.10 0.41 -0.64

Vibrational wavenumbers, cm⁻¹: 64, 89, 127, 191, 208, 233, 257, 310, 327, 358, 392, 404, 473, 507, 537, 571, 674, 735, 778, 816, 867, 898, 930, 958, 986, 998, 1008, 1039, 1064, 1125, 1140, 1148, 1162, 1169, 1186, 1188, 1198, 1224, 1236, 1264, 1282, 1310, 1332, 1337, 1350, 1405, 1413, 1424, 1478, 1484, 1486, 1499, 1499, 1506, 1511, 1513, 1531, 2941, 2952, 2992, 3002, 3014, 3048, 3058, 3070, 3071, 3086, 3098, 3112, 3135, 3158, 3558
Zero-point energy: 601.1 kJ/mol
Entropy at 298.15 K (vibrations below 60 cm^-1 counted as 60): 425.6 J/(mol K)
Rotational constants (GHz): 1.128, 0.917, 0.627

Oc1ccc(C(F)(F)F)nn1, C5H3F3N2O

14
Oc1ccc(C(F)(F)F)nn1 C5H3F3N2O
C -1.00 -1.22 -0.24
F 1.43 1.37 -2.27
C 1.44 1.57 -0.95
C -1.00 -1.03 1.14
N 0.48 0.72 1.06
O -1.76 -1.82 1.91
N -0.30 -0.09 1.77
H -1.64 -1.53 2.82
F 1.06 2.83 -0.73
H -0.12 -0.44 -2.04
H -1.60 -2.00 -0.69
C 0.52 0.58 -0.26
F 2.69 1.45 -0.53
C -0.20 -0.38 -0.97

Vibrational wavenumbers, cm⁻¹: 19, 93, 181, 227, 320, 373, 377, 442, 447, 506, 561, 586, 625, 628, 660, 776, 798, 864, 865, 1001, 1050, 1097, 1142, 1184, 1217, 1219, 1238, 1330, 1359, 1445, 1503, 1628, 1642, 3221, 3235, 3766
Zero-point energy: 225.0 kJ/mol
Entropy at 298.15 K (vibrations below 60 cm^-1 counted as 60): 387.6 J/(mol K)
Rotational constants (GHz): 2.911, 0.666, 0.598

N#CC/C=C\Cc1ccco1, C9H9NO

20
N#CC/C=C\Cc1ccco1 C9H9NO
C 0.61 2.00 0.13
C 0.78 1.12 -0.86
C -0.21 -1.15 -0.72
H -0.29 -2.39 -2.50
H -2.70 -3.17 -1.43
C 1.04 -0.35 -0.70
C 1.67 2.43 2.31
N 2.49 3.04 2.85
H 1.59 -0.55 0.22
O -1.06 -0.97 0.34
H 0.68 1.49 -1.87
C -2.13 -1.77 0.14
H -0.33 1.92 2.05
H 0.80 0.61 1.78
H 0.42 3.04 -0.11
C -2.00 -2.46 -1.02
H -2.89 -1.74 0.89
H 1.66 -0.70 -1.52
C 0.63 1.67 1.60
C -0.74 -2.05 -1.58

Vibrational wavenumbers, cm⁻¹: 18, 32, 49, 99, 177, 223, 304, 349, 369, 432, 533, 559, 609, 643, 684, 746, 801, 826, 878, 890, 902, 926, 942, 971, 980, 1001, 1030, 1079, 1108, 1174, 1194, 1240, 1243, 1281, 1296, 1320, 1333, 1423, 1433, 1464, 1494, 1553, 1644, 1716, 2298, 3057, 3064, 3111, 3127, 3163, 3184, 3259, 3270, 3294
Zero-point energy: 417.5 kJ/mol
Entropy at 298.15 K (vibrations below 60 cm^-1 counted as 60): 424.3 J/(mol K)
Rotational constants (GHz): 3.058, 0.514, 0.471